Enthalpies of homolysis, calculated (gas phase, 298.15 K, from a machine-learned potential, ±2 kJ/mol):

**N#CCNC(=O)OCO**

bond: radicals formed | enthalpy of homolysis (kJ/mol)
C-C: [C]#N + [CH2]NC(=O)OCO | 461
C-N: [CH2]C#N + [NH]C(=O)OCO | 360
C-N: N#CC[NH] + O=[C]OCO | 430
C-O: N#CCN[C]=O + [O]CO | 419
C-O: N#CCNC([O])=O + [CH2]O | 400
C-O: [CH2]OC(=O)NCC#N + hydroxyl radical ([OH]) | 425
C-H: N#C[CH]NC(=O)OCO + hydrogen atom ([H]) | 356
N-H: N#CC[N]C(=O)OCO + hydrogen atom ([H]) | 462
C-H: N#CCNC(=O)O[CH]O + hydrogen atom ([H]) | 412
O-H: N#CCNC(=O)OC[O] + hydrogen atom ([H]) | 450

**N#CCNC(=O)OCS**

C-C: [C]#N + [CH2]NC(=O)OCS | 461
C-N: [CH2]C#N + [NH]C(=O)OCS | 359
C-N: N#CC[NH] + O=[C]OCS | 428
C-O: N#CCN[C]=O + [O]CS | 419
C-O: N#CCNC([O])=O + [CH2]S | 357
C-S: [CH2]OC(=O)NCC#N + sulfanyl radical ([SH]) | 314
C-H: N#C[CH]NC(=O)OCS + hydrogen atom ([H]) | 362
N-H: N#CC[N]C(=O)OCS + hydrogen atom ([H]) | 461
C-H: N#CCNC(=O)O[CH]S + hydrogen atom ([H]) | 408
S-H: N#CCNC(=O)OC[S] + hydrogen atom ([H]) | 368